## Geometry of N#CC/C=C\c1cccc(C(=O)O)c1, C11H9NO2, computed (isolated molecules, Å, at the energy minimum)

Rotational constants (GHz): 1.831, 0.321, 0.283

23
N#CC/C=C\c1cccc(C(=O)O)c1 C11H9NO2
N -1.52 3.85 -2.34
C -1.83 3.14 -1.48
C -2.18 2.22 -0.39
C -1.30 2.40 0.81
C -0.28 1.60 1.15
C 0.21 0.44 0.39
C 0.38 0.47 -0.99
C 0.86 -0.64 -1.68
C 1.17 -1.81 -0.99
C 1.02 -1.84 0.39
C 1.36 -3.05 1.19
O 1.27 -3.13 2.39
O 1.79 -4.08 0.43
C 0.56 -0.73 1.08
H -2.12 1.20 -0.78
H -3.22 2.41 -0.12
H -1.54 3.23 1.46
H 0.22 1.80 2.09
H 0.18 1.38 -1.54
H 0.99 -0.60 -2.75
H 1.54 -2.68 -1.52
H 1.98 -4.80 1.04
H 0.46 -0.78 2.16